# Reaction energies, calculated (gas phase, 298.15 K, ±2 to 4 kJ/mol)

reaction	type	ΔH (kJ/mol)
O=C(O)CC(=O)[N+](=O)[O-] + chlorine, ClCl → O=C(O)C(Cl)C(=O)[N+](=O)[O-] + hydrogen chloride, Cl	chlorination of a saturated carbon	-84
O=C(O)CC(=O)[N+](=O)[O-] + methane, C → acetic acid, CC(=O)O + CC(=O)[N+](=O)[O-]	exchange of groups with methane	-10
O=C(O)CC(=O)[N+](=O)[O-] + water, O → malonic acid, O=C(O)CC(=O)O + O=[NH+][O-]	hydrolysis of the C(=O)-N bond	-44
O=C(O)CC(=O)[N+](=O)[O-] + 3 hydrogen, [H][H] → NC(=O)CC(=O)O + 2 water, O	reduction of the nitro group with hydrogen	-544
O=C(O)CC(=O)[N+](=O)[O-] + methanol, CO → COC(=O)CC(=O)[N+](=O)[O-] + water, O	esterification with methanol	-24
O=C(O)CC(=O)[N+](=O)[O-] + methane, C → propionic acid, CCC(=O)O + O=C[N+](=O)[O-]	exchange of groups with methane	28
O=C(O)CC(=O)[N+](=O)[O-] + methylamine, CN → CNC(=O)CC(=O)[N+](=O)[O-] + water, O	condensation of the acid with methylamine	-35
O=C(O)CC(=O)[N+](=O)[O-] → CC(=O)[N+](=O)[O-] + carbon dioxide, O=C=O	loss of carbon dioxide	-48
CC(C=O)N(C)C + methanol, CO → COC(O)C(C)N(C)C	addition of methanol to the carbonyl group	-60
CC(C=O)N(C)C + hydrogen cyanide, C#N → CC(C(O)C#N)N(C)C	addition of hydrogen cyanide to the carbonyl group	-68
CC(C=O)N(C)C + methane, C → acetaldehyde, CC=O + CCN(C)C	exchange of groups with methane	13
CC(C=O)N(C)C + hydrogen peroxide, OO → CC(C(=O)O)N(C)C + water, O	oxidation of the C(=O)-H group with hydrogen peroxide	-373
CC(C=O)N(C)C + hydroxylamine, NO → CC(C=NO)N(C)C + water, O	oxime formation	-55
CC(C=O)N(C)C + water, O → CC(C(O)O)N(C)C	hydration of the carbonyl group	-40
CC(C=O)N(C)C + hydrogen, [H][H] → CC(CO)N(C)C	hydrogenation of the C=O bond	-82
CC(C=O)N(C)C + methylamine, CN → CN=CC(C)N(C)C + water, O	imine formation with methylamine	-21
COC1CC(C(N)=O)C1 + chlorine, ClCl → NC(=O)C1CC(OCCl)C1 + hydrogen chloride, Cl	chlorination of a saturated carbon	-136
COC1CC(C(N)=O)C1 + methane, C → COC1CC(C)C1 + formamide, NC=O	exchange of groups with methane	35
COC1CC(C(N)=O)C1 + hydrogen, [H][H] → COC(C)CCC(N)=O	opening of the four-membered ring with hydrogen	-143
COC1CC(C(N)=O)C1 + hydrogen, [H][H] → COCCC(C)C(N)=O	opening of the four-membered ring with hydrogen	-137
COC1CC(C(N)=O)C1 + water, O → COC1CC(C(=O)O)C1 + ammonia, N	hydrolysis of the C(=O)-N bond	4
COC1CC(C(N)=O)C1 + chlorine, ClCl → COC1CC(C(N)=O)C1Cl + hydrogen chloride, Cl	chlorination of a saturated carbon	-135
N#Cc1ccc(C=NOC(=O)CC(N)=O)cc1 + nitric acid, O[N+](=O)[O-] → N#Cc1ccc(C=NOC(=O)CC(N)=O)cc1[N+](=O)[O-] + water, O	nitration of the aromatic ring with nitric acid	-92
N#Cc1ccc(C=NOC(=O)CC(N)=O)cc1 + chlorine, ClCl → N#Cc1ccc(C=NOC(=O)CC(N)=O)c(Cl)c1 + hydrogen chloride, Cl	chlorination of the aromatic ring	-113
N#Cc1ccc(C=NOC(=O)CC(N)=O)cc1 + chlorine, ClCl → N#Cc1ccc(C=NOC(=O)CC(N)=O)cc1Cl + hydrogen chloride, Cl	chlorination of the aromatic ring	-112
N#Cc1ccc(C=NOC(=O)CC(N)=O)cc1 + methane, C → CCC(=O)ON=Cc1ccc(C#N)cc1 + formamide, NC=O	exchange of groups with methane	33
N#Cc1ccc(C=NOC(=O)CC(N)=O)cc1 + chlorine, ClCl → N#Cc1ccc(C=NOC(=O)C(Cl)C(N)=O)cc1 + hydrogen chloride, Cl	chlorination of a saturated carbon	-91
N#Cc1ccc(C=NOC(=O)CC(N)=O)cc1 + water, O → ammonia, N + N#Cc1ccc(C=NOC(=O)CC(=O)O)cc1	hydrolysis of the C(=O)-N bond	15
N#Cc1ccc(C=NOC(=O)CC(N)=O)cc1 + nitric acid, O[N+](=O)[O-] → N#Cc1ccc(C=NOC(=O)CC(N)=O)c([N+](=O)[O-])c1 + water, O	nitration of the aromatic ring with nitric acid	-96
N#Cc1ccc(C=NOC(=O)CC(N)=O)cc1 + water, O → NC(=O)CC(=O)ON=Cc1ccc(C(N)=O)cc1	addition of water to the C≡N bond	-76
O=C(O)c1cc([N+](=O)[O-])n[nH]1 + 3 hydrogen, [H][H] → Nc1cc(C(=O)O)[nH]n1 + 2 water, O	reduction of the nitro group with hydrogen	-484
O=C(O)c1cc([N+](=O)[O-])n[nH]1 + methylamine, CN → CNC(=O)c1cc([N+](=O)[O-])n[nH]1 + water, O	condensation of the acid with methylamine	-37
O=C(O)c1cc([N+](=O)[O-])n[nH]1 + methanol, CO → COC(=O)c1cc([N+](=O)[O-])n[nH]1 + water, O	esterification with methanol	-24
O=C(O)c1cc([N+](=O)[O-])n[nH]1 → O=[N+]([O-])c1cc[nH]n1 + carbon dioxide, O=C=O	loss of carbon dioxide	-22
O=C(O)c1cc([N+](=O)[O-])n[nH]1 + methane, C → Cc1cc([N+](=O)[O-])n[nH]1 + formic acid, O=CO	exchange of groups with methane	28
O=C(O)c1cc([N+](=O)[O-])n[nH]1 + nitric acid, O[N+](=O)[O-] → O=C(O)c1[nH]nc([N+](=O)[O-])c1[N+](=O)[O-] + water, O	nitration of the aromatic ring with nitric acid	-66
O=C(O)c1cc([N+](=O)[O-])n[nH]1 + chlorine, ClCl → O=C(O)c1[nH]nc([N+](=O)[O-])c1Cl + hydrogen chloride, Cl	chlorination of the aromatic ring	-85
FC(F)(F)c1c[nH]c(Cl)n1 + methane, C → Cc1c[nH]c(Cl)n1 + fluoroform, FC(F)F	exchange of groups with methane	12
FC(F)(F)c1c[nH]c(Cl)n1 + nitric acid, O[N+](=O)[O-] → O=[N+]([O-])c1[nH]c(Cl)nc1C(F)(F)F + water, O	nitration of the aromatic ring with nitric acid	-86
FC(F)(F)c1c[nH]c(Cl)n1 + chlorine, ClCl → FC(F)(F)c1nc(Cl)[nH]c1Cl + hydrogen chloride, Cl	chlorination of the aromatic ring	-94